Calculated interaction energies of CO and N, H···N (gas phase, molecules kept rigid in the shapes that they have in contact, zero with the same shapes far apart, from a machine-learned potential, ±0.4 kJ/mol):

distance (Å): interaction energy (kJ/mol)
1.56: -10
1.76: -25
1.96: -29
2.16: -27
2.36: -23
2.66: -18
2.96: -13
3.46: -8
3.96: -5
4.96: -2
5.96: -1
7.96: 0